Heats of reaction, calculated (gas phase, 298.15 K, machine-learned potential, ±1.9 kJ/mol)

{"reaction": "O=[N+]([O-])C=CO + Cl (hydrogen chloride) -> O=[N+]([O-])C(Cl)CO", "heat_of_reaction_kj_per_mol": -5.7}
{"reaction": "OC=CB(O)O + [H][H] (hydrogen) -> OCCB(O)O", "heat_of_reaction_kj_per_mol": -82.4}
{"reaction": "OC=CCc1ccccc1 + [H][H] (hydrogen) -> OCCCc1ccccc1", "heat_of_reaction_kj_per_mol": -105.3}
{"reaction": "OC=CCl + [H][H] (hydrogen) -> OCCCl", "heat_of_reaction_kj_per_mol": -106.9}